**Heats of reaction, computed (gas phase, 298.15 K, machine-learned potential, ±0.7 kcal/mol)**

reaction	heat of reaction (kcal/mol)
O=Cc1ccncc1C=O + methylamine, CN = CN=Cc1ccncc1C=O + water, O	-6.4
O=Cc1ccncc1C=O + hydrogen, [H][H] = O=Cc1ccncc1CO	-19.2
O=Cc1ccncc1C=O + hydrogen peroxide, OO = O=Cc1ccncc1C(=O)O + water, O	-86.9
O=Cc1ccncc1C=O + hydrogen cyanide, C#N = N#CC(O)c1ccncc1C=O	-14.4
O=Cc1ccncc1CO + methane, C = methanol, CO + Cc1cnccc1C=O	5.8
O=Cc1ccncc1CO + hydrogen peroxide, OO = O=C(O)c1ccncc1CO + water, O	-87.0
O=Cc1ccncc1CO + hydrogen cyanide, C#N = N#CC(O)c1ccncc1CO	-12.0
O=Cc1ccncc1CO = O=Cc1ccncc1C=O + hydrogen, [H][H]	19.2
O=Cc1ccncc1Cc1ccccc1 + methane, C = toluene, Cc1ccccc1 + Cc1cnccc1C=O	2.1
O=Cc1ccncc1Cc1ccccc1 + hydrogen, [H][H] = OCc1ccncc1Cc1ccccc1	-17.7
O=Cc1ccncc1Cc1ccccc1 + methanol, CO = COC(O)c1ccncc1Cc1ccccc1	-11.4
O=Cc1ccncc1Cc1ccccc1 + methane, C = formaldehyde, C=O + Cc1ccncc1Cc1ccccc1	8.4